## Conformers of O=C(C/C=N\O)N[C@H]1NCC[C@@H]1Cl (calculated, gas phase, atoms numbered as in the SMILES, hydrogens last, ±0.4 kJ/mol)

conformer: shape | relative energy (kJ/mol)
1: O1-C2-C3-C4 26°; C2-C3-C4-N5 172°; C4-N5-O6-H17 -180°; O1-C2-N7-C8 10°; C2-N7-C8-N9 169° | 0.0
2: O1-C2-C3-C4 -117°; C2-C3-C4-N5 -88°; C4-N5-O6-H17 -177°; O1-C2-N7-C8 1°; C2-N7-C8-N9 -65°; hydrogen bond N7-H···O6 2.07 Å | 4.3
3: O1-C2-C3-C4 115°; C2-C3-C4-N5 88°; C4-N5-O6-H17 176°; O1-C2-N7-C8 -1°; C2-N7-C8-N9 -56°; hydrogen bond N7-H···O6 2.06 Å; hydrogen bond N9-H···O1 2.22 Å | 5.7
4: O1-C2-C3-C4 -118°; C2-C3-C4-N5 -88°; C4-N5-O6-H17 -175°; O1-C2-N7-C8 4°; C2-N7-C8-N9 160°; hydrogen bond N7-H···O6 2.09 Å | 11.0